Torsional profiles, computed (isolated molecules, the rest relaxed at each angle, atoms numbered as in the SMILES, hydrogens last, from a machine-learned potential, ±0.4 kJ/mol)

**Cc1ccc(-c2ccn[nH]2)cc1**

C4-C5-C6-C7 angle (degrees): torsional energy (kJ/mol)
- -150: 0
- -120: 4
- -90: 9
- -60: 4
- -30: 0
- 0: 2
- 30: 0
- 60: 4
- 90: 9
- 120: 4
- 150: 0
- 180: 2

**O=C/C=C/F**

O1-C2-C3-C4 angle (degrees): torsional energy (kJ/mol)
- -150: 7
- -120: 24
- -90: 34
- -60: 22
- -30: 10
- 0: 6
- 30: 10
- 60: 22
- 90: 34
- 120: 24
- 150: 7
- 180: 0

**O=S1(=O)CCC=C1[C@@H]1CO1**

C6-C7-C8-C9 angle (degrees): torsional energy (kJ/mol)
- -150: 6
- -120: 10
- -90: 22
- -60: 18
- -30: 13
- 0: 13
- 30: 8
- 60: 1
- 90: 1
- 120: 7
- 150: 10
- 180: 9

**C1=CC[C@@H](C2CC2)CC1**

C3-C4-C5-C6 angle (degrees): torsional energy (kJ/mol)
- -150: 16
- -120: 11
- -90: 0
- -60: 4
- -30: 15
- 0: 14
- 30: 8
- 60: 7
- 90: 18
- 120: 15
- 150: 7
- 180: 7